# Calculated isomers of C17H18N2O2 (isolated molecules, 298.15 K, from a machine-learned potential, ±1.3 kJ/mol)

{"isomer": "CN[C@H](c1ccc(O)c2cnoc12)[C@H](C)c1ccccc1", "enthalpy_above_the_lowest_of_these_kj_per_mol": 0}
{"isomer": "CN[C@H](c1ccc(O)c2cnoc12)[C@@H](C)c1ccccc1", "enthalpy_above_the_lowest_of_these_kj_per_mol": 3}